Effects of one substituent, calculated (gas phase, 298.15 K, ±1.9 kJ/mol)

Bond dissociation enthalpy

substituent	molecule	product	bond dissociation enthalpy (kJ/mol)
bromo	CCC(=O)C(=O)CBr	CCC(=O)[C]=O + [CH2]Br	337.0
allyl	C=CCCC(=O)C(=O)CC	[CH2]CC=C + CCC(=O)[C]=O	352.0
dimethylamino	CCC(=O)C(=O)CN(C)C	CCC(=O)[C]=O + [CH2]N(C)C	308.4
carboxymethyl	CCC(=O)C(=O)CCC(=O)O	CCC(=O)[C]=O + [CH2]CC(=O)O	356.3
2-hydroxyethyl	CCC(=O)C(=O)CCCO	CCC(=O)[C]=O + [CH2]CCO	357.5
H	CCC(=O)C(C)=O	CCC(=O)[C]=O + [CH3]	354.3
hydroxy	CCC(=O)C(=O)CO	CCC(=O)[C]=O + [CH2]O	340.1
2-oxopropyl	CCC(=O)C(=O)CCC(C)=O	CCC(=O)[C]=O + [CH2]CC(C)=O	359.1

substituent	molecule	product	bond dissociation enthalpy (kJ/mol)
methyl	C=CCCC(C)CO	C=CCC[CH]C + [CH2]O	355.1
H	C=CCCCCO	[CH2]CCC=C + [CH2]O	361.3
4-aminophenyl	C=CCCC(CO)c1ccc(N)cc1	C=CCC[CH]c1ccc(N)cc1 + [CH2]O	314.4
ethyl	C=CCCC(CC)CO	C=CCC[CH]CC + [CH2]O	350.8
methylsulfonyl	C=CCCC(CO)S(C)(=O)=O	C=CCC[CH]S(C)(=O)=O + [CH2]O	366.5
vinyl	C=CCCC(C=C)CO	C=C[CH]CCC=C + [CH2]O	306.0

Oxime formation with NO

substituent	molecule	product	reaction enthalpy (kJ/mol)
fluoro	O=CC(=O)F	O=C(F)C=NO + O	-77.7
phenoxy	O=CC(=O)Oc1ccccc1	O=C(C=NO)Oc1ccccc1 + O	-71.1
methylsulfinyl	CS(=O)C(=O)C=O	CS(=O)C(=O)C=NO + O	-75.8
nitro	O=CC(=O)[N+](=O)[O-]	O=C(C=NO)[N+](=O)[O-] + O	-83.1
methylsulfonyl	CS(=O)(=O)C(=O)C=O	CS(=O)(=O)C(=O)C=NO + O	-78.6
acetoxy	CC(=O)OC(=O)C=O	CC(=O)OC(=O)C=NO + O	-68.8
trifluoromethoxy	O=CC(=O)OC(F)(F)F	O=C(C=NO)OC(F)(F)F + O	-76.2
dimethylamino	CN(C)C(=O)C=O	CN(C)C(=O)C=NO + O	-60.6
acetamido	CC(=O)NC(=O)C=O	CC(=O)NC(=O)C=NO + O	-67.7
amino	NC(=O)C=O	NC(=O)C=NO + O	-63.9
chloro	O=CC(=O)Cl	O=C(Cl)C=NO + O	-72.5
methoxy	COC(=O)C=O	COC(=O)C=NO + O	-70.3
bromo	O=CC(=O)Br	O=C(Br)C=NO + O	-71.8
H	O=CC=O	O=CC=NO + O	-77.6
mercapto	O=CC(=O)S	O=C(S)C=NO + O	-49.0
hydroxy	O=CC(=O)O	O=C(O)C=NO + O	-68.2
methylthio	CSC(=O)C=O	CSC(=O)C=NO + O	-69.1